# Calculated bond lengths and angles (gas phase, atoms numbered as in the SMILES, hydrogens last)

## CO[C@]1(OC(F)(F)F)C[C@@H](SCC2(F)CC2)CC[C@@H]1CCO

{"bond": "C1-O2", "length_angstrom": 1.421}
{"bond": "O2-C3", "length_angstrom": 1.385}
{"bond": "C3-O4", "length_angstrom": 1.477}
{"bond": "O4-C5", "length_angstrom": 1.330}
{"bond": "C5-F6", "length_angstrom": 1.342}
{"bond": "C5-F7", "length_angstrom": 1.339}
{"bond": "C5-F8", "length_angstrom": 1.329}
{"bond": "C3-C9", "length_angstrom": 1.525}
{"bond": "C9-C10", "length_angstrom": 1.524}
{"bond": "C10-S11", "length_angstrom": 1.819}
{"bond": "S11-C12", "length_angstrom": 1.811}
{"bond": "C12-C13", "length_angstrom": 1.498}
{"bond": "C13-F14", "length_angstrom": 1.381}
{"bond": "C13-C15", "length_angstrom": 1.481}
{"bond": "C15-C16", "length_angstrom": 1.520}
{"bond": "C10-C17", "length_angstrom": 1.524}
{"bond": "C17-C18", "length_angstrom": 1.526}
{"bond": "C18-C19", "length_angstrom": 1.531}
{"bond": "C19-C20", "length_angstrom": 1.533}
{"bond": "C20-C21", "length_angstrom": 1.514}
{"bond": "C21-O22", "length_angstrom": 1.425}
{"bond": "C19-C3", "length_angstrom": 1.528}
{"bond": "C16-C13", "length_angstrom": 1.490}

{"angle": "C1-O2-C3", "value_degrees": 116.3}
{"angle": "O2-C3-O4", "value_degrees": 103.5}
{"angle": "O2-C3-C9", "value_degrees": 113.1}
{"angle": "O2-C3-C19", "value_degrees": 107.3}
{"angle": "O4-C3-C9", "value_degrees": 111.6}
{"angle": "O4-C3-C19", "value_degrees": 109.6}
{"angle": "C9-C3-C19", "value_degrees": 111.5}
{"angle": "C3-O4-C5", "value_degrees": 122.7}
{"angle": "O4-C5-F6", "value_degrees": 113.4}
{"angle": "O4-C5-F7", "value_degrees": 113.9}
{"angle": "O4-C5-F8", "value_degrees": 108.0}
{"angle": "F6-C5-F7", "value_degrees": 106.5}
{"angle": "F6-C5-F8", "value_degrees": 107.1}
{"angle": "F7-C5-F8", "value_degrees": 107.6}

## CCCC(=O)C(C)C

{"bond": "C1-C2", "length_angstrom": 1.522}
{"bond": "C2-C3", "length_angstrom": 1.519}
{"bond": "C3-C4", "length_angstrom": 1.514}
{"bond": "C4=O5", "length_angstrom": 1.212}
{"bond": "C4-C6", "length_angstrom": 1.518}
{"bond": "C6-C7", "length_angstrom": 1.520}
{"bond": "C6-C8", "length_angstrom": 1.532}

{"angle": "C1-C2-C3", "value_degrees": 112.3}
{"angle": "C2-C3-C4", "value_degrees": 114.0}
{"angle": "C3-C4-O5", "value_degrees": 122.0}
{"angle": "C3-C4-C6", "value_degrees": 116.3}
{"angle": "O5-C4-C6", "value_degrees": 121.7}
{"angle": "C4-C6-C7", "value_degrees": 111.6}
{"angle": "C4-C6-C8", "value_degrees": 108.0}
{"angle": "C7-C6-C8", "value_degrees": 111.2}

## C[Si](C)(C)[C@H](Cc1nnc(NO)c(Cl)n1)CC1CC1

{"bond": "C1-Si2", "length_angstrom": 1.875}
{"bond": "Si2-C3", "length_angstrom": 1.868}
{"bond": "Si2-C4", "length_angstrom": 1.872}
{"bond": "Si2-C5", "length_angstrom": 1.897}
{"bond": "C5-C6", "length_angstrom": 1.539}
{"bond": "C6-C7", "length_angstrom": 1.493}
{"bond": "C7:N8", "length_angstrom": 1.318}
{"bond": "N8:N9", "length_angstrom": 1.344}
{"bond": "N9:C10", "length_angstrom": 1.317}
{"bond": "C10-N11", "length_angstrom": 1.372}
{"bond": "N11-O12", "length_angstrom": 1.408}
{"bond": "C10:C13", "length_angstrom": 1.418}
{"bond": "C13-Cl14", "length_angstrom": 1.722}
{"bond": "C13:N15", "length_angstrom": 1.289}
{"bond": "C5-C16", "length_angstrom": 1.537}
{"bond": "C16-C17", "length_angstrom": 1.508}
{"bond": "C17-C18", "length_angstrom": 1.501}
{"bond": "C18-C19", "length_angstrom": 1.506}
{"bond": "N15:C7", "length_angstrom": 1.365}
{"bond": "C19-C17", "length_angstrom": 1.501}

{"angle": "C1-Si2-C3", "value_degrees": 109.5}
{"angle": "C1-Si2-C4", "value_degrees": 107.7}
{"angle": "C1-Si2-C5", "value_degrees": 111.1}
{"angle": "C3-Si2-C4", "value_degrees": 110.2}
{"angle": "C3-Si2-C5", "value_degrees": 109.8}
{"angle": "C4-Si2-C5", "value_degrees": 108.5}
{"angle": "Si2-C5-C6", "value_degrees": 113.7}
{"angle": "Si2-C5-C16", "value_degrees": 111.2}
{"angle": "C6-C5-C16", "value_degrees": 110.0}
{"angle": "C5-C6-C7", "value_degrees": 112.9}
{"angle": "C6-C7-N8", "value_degrees": 118.4}
{"angle": "C6-C7-N15", "value_degrees": 116.7}
{"angle": "N8-C7-N15", "value_degrees": 124.8}
{"angle": "C7-N8-N9", "value_degrees": 118.6}

## CP(C)[C@H]1C[N@]1CCl

{"bond": "C1-P2", "length_angstrom": 1.838}
{"bond": "P2-C3", "length_angstrom": 1.834}
{"bond": "P2-C4", "length_angstrom": 1.832}
{"bond": "C4-C5", "length_angstrom": 1.492}
{"bond": "C5-N6", "length_angstrom": 1.453}
{"bond": "N6-C7", "length_angstrom": 1.421}
{"bond": "C7-Cl8", "length_angstrom": 1.827}
{"bond": "N6-C4", "length_angstrom": 1.459}

{"angle": "C1-P2-C3", "value_degrees": 98.8}
{"angle": "C1-P2-C4", "value_degrees": 97.4}
{"angle": "C3-P2-C4", "value_degrees": 100.3}
{"angle": "P2-C4-C5", "value_degrees": 124.1}
{"angle": "P2-C4-N6", "value_degrees": 119.8}
{"angle": "C5-C4-N6", "value_degrees": 59.0}
{"angle": "C4-C5-N6", "value_degrees": 59.4}
{"angle": "C5-N6-C7", "value_degrees": 120.2}
{"angle": "C5-N6-C4", "value_degrees": 61.6}
{"angle": "C7-N6-C4", "value_degrees": 120.4}
{"angle": "N6-C7-Cl8", "value_degrees": 116.7}